Conformers (computed, isolated molecules, atoms numbered as in the SMILES, hydrogens last, ±0.1 kcal/mol)

**Nc1cccc(NCC2CC2)c1**

conformer	shape	energy above the lowest (kcal/mol)
1	H13-N1-C2-C3 154°; C5-C6-N7-C8 162°; C6-N7-C8-C9 -173°; N7-C8-C9-C10 81°	0.00
2	H13-N1-C2-C3 -155°; C5-C6-N7-C8 -19°; C6-N7-C8-C9 -173°; N7-C8-C9-C10 82°	0.08
3	H13-N1-C2-C3 154°; C5-C6-N7-C8 156°; C6-N7-C8-C9 -64°; N7-C8-C9-C10 -153°	0.61
4	H13-N1-C2-C3 -156°; C5-C6-N7-C8 -26°; C6-N7-C8-C9 -65°; N7-C8-C9-C10 -153°	0.70
5	H13-N1-C2-C3 27°; C5-C6-N7-C8 -18°; C6-N7-C8-C9 -170°; N7-C8-C9-C10 -148°	0.94

**Nc1cccc(NCCc2ccccc2)c1**

conformer	shape	energy above the lowest (kcal/mol)
1	H17-N1-C2-C3 -27°; C5-C6-N7-C8 -28°; C6-N7-C8-C9 -63°; N7-C8-C9-C10 -58°; C8-C9-C10-C11 -85°	0.00
2	H17-N1-C2-C3 155°; C5-C6-N7-C8 156°; C6-N7-C8-C9 -64°; N7-C8-C9-C10 -59°; C8-C9-C10-C11 -85°	0.02
3	H17-N1-C2-C3 157°; C5-C6-N7-C8 -27°; C6-N7-C8-C9 -63°; N7-C8-C9-C10 -56°; C8-C9-C10-C11 -84°	0.19
4	H17-N1-C2-C3 -154°; C5-C6-N7-C8 -164°; C6-N7-C8-C9 177°; N7-C8-C9-C10 -60°; C8-C9-C10-C11 -72°	0.76
5	H17-N1-C2-C3 -156°; C5-C6-N7-C8 -20°; C6-N7-C8-C9 -176°; N7-C8-C9-C10 59°; C8-C9-C10-C11 71°	0.82

**Nc1cccc(NCS)c1**

conformer	shape	energy above the lowest (kcal/mol)
1	H11-N1-C2-C3 -157°; C5-C6-N7-C8 -26°; C6-N7-C8-S9 -67°; N7-C8-S9-H19 62°	0.00
2	H11-N1-C2-C3 -155°; C5-C6-N7-C8 164°; C6-N7-C8-S9 -63°; N7-C8-S9-H19 -75°	1.09
3	H11-N1-C2-C3 -27°; C5-C6-N7-C8 -19°; C6-N7-C8-S9 -172°; N7-C8-S9-H19 -66°	1.82
4	H11-N1-C2-C3 -25°; C5-C6-N7-C8 163°; C6-N7-C8-S9 -171°; N7-C8-S9-H19 -67°	1.85
5	H11-N1-C2-C3 155°; C5-C6-N7-C8 164°; C6-N7-C8-S9 84°; N7-C8-S9-H19 61°	2.18

**O=C(O)CNc1cccc(Cl)c1**

conformer	shape	energy above the lowest (kcal/mol)
1	O1-C2-O3-H13 -1°; O1-C2-C4-N5 -10°; C2-C4-N5-C6 163°; C4-N5-C6-C7 -164°	0.00
2	O1-C2-O3-H13 -1°; O1-C2-C4-N5 -10°; C2-C4-N5-C6 164°; C4-N5-C6-C7 18°	0.19
3	O1-C2-O3-H13 -1°; O1-C2-C4-N5 -20°; C2-C4-N5-C6 -65°; C4-N5-C6-C7 163°	1.09
4	O1-C2-O3-H13 -1°; O1-C2-C4-N5 -20°; C2-C4-N5-C6 -66°; C4-N5-C6-C7 -19°	1.25
5	O1-C2-O3-H13 -178°; O1-C2-C4-N5 164°; C2-C4-N5-C6 -88°; C4-N5-C6-C7 25°	1.89

**O=C(O)c1cccc(NCBr)c1**

conformer	shape	energy above the lowest (kcal/mol)
1	O1-C2-O3-H13 0°; O1-C2-C4-C5 180°; C7-C8-N9-C10 9°; C8-N9-C10-Br11 68°	0.00
2	O1-C2-O3-H13 0°; O1-C2-C4-C5 176°; C7-C8-N9-C10 168°; C8-N9-C10-Br11 -68°	0.21
3	O1-C2-O3-H13 0°; O1-C2-C4-C5 0°; C7-C8-N9-C10 -9°; C8-N9-C10-Br11 -69°	0.23
4	O1-C2-O3-H13 -1°; O1-C2-C4-C5 -2°; C7-C8-N9-C10 170°; C8-N9-C10-Br11 -68°	0.27

**O=C(O)c1cccc(NCC(F)(F)F)c1**

conformer	shape	energy above the lowest (kcal/mol)
1	O1-C2-O3-H16 0°; O1-C2-C4-C5 -179°; C7-C8-N9-C10 -19°; C8-N9-C10-C11 -78°; N9-C10-C11-F12 -176°	0.00
2	O1-C2-O3-H16 0°; O1-C2-C4-C5 -179°; C7-C8-N9-C10 25°; C8-N9-C10-C11 -104°; N9-C10-C11-F12 179°	0.00
3	O1-C2-O3-H16 0°; O1-C2-C4-C5 -180°; C7-C8-N9-C10 -167°; C8-N9-C10-C11 179°; N9-C10-C11-F12 -55°	0.01
4	O1-C2-O3-H16 0°; O1-C2-C4-C5 -1°; C7-C8-N9-C10 163°; C8-N9-C10-C11 -78°; N9-C10-C11-F12 63°	0.12
5	O1-C2-O3-H16 0°; O1-C2-C4-C5 1°; C7-C8-N9-C10 -19°; C8-N9-C10-C11 -78°; N9-C10-C11-F12 -57°	0.24